**Calculated conformers (isolated molecules, atoms numbered as in the SMILES, hydrogens last, ±0.1 kcal/mol)**

Br[C@H]1CC[C@@H](Oc2ccccc2)C1:

| conformer | shape | ΔE (kcal/mol) |
| --- | --- | --- |
| 1 | C4-C5-O6-C7 -173°; C5-O6-C7-C8 1° | 0.00 |
| 2 | C4-C5-O6-C7 -77°; C5-O6-C7-C8 2° | 0.11 |
| 3 | C4-C5-O6-C7 -73°; C5-O6-C7-C8 -180° | 0.63 |

C#C[C@H]1CC[C@@H](Br)C1:

| conformer | shape | ΔE (kcal/mol) |
| --- | --- | --- |
| 1 | differs in other angles | 0.00 |
| 2 | differs in other angles | 0.72 |

C#C[C@H]1CC[C@H](C#CC)C1:

| conformer | shape | ΔE (kcal/mol) |
| --- | --- | --- |
| 1 | differs in other angles | 0.00 |
| 2 | differs in other angles | 0.00 |
| 3 | differs in other angles | 0.18 |

C#C[C@H]1CC[C@@H](C#CC)C1:

| conformer | shape | ΔE (kcal/mol) |
| --- | --- | --- |
| 1 | differs in other angles | 0.00 |
| 2 | differs in other angles | 0.43 |
| 3 | differs in other angles | 0.76 |